Computed bonds broken and formed (gas phase, 298.15 K, bond dissociation enthalpies in kcal/mol, ±0.6 kcal/mol)

[N-]=[N+]=NC(=O)CO + CCl → COCC(=O)N=[N+]=[N-] + Cl: ΔH 4.9 kcal/mol
  broken: O-H in [N-]=[N+]=NC(=O)CO 109.8, C-Cl in CCl 83.6
  formed: O-C in COCC(=O)N=[N+]=[N-] 85.5, H-Cl in Cl 103.0

[N-]=[N+]=NC(=O)Cc1ccc(C(F)(F)F)cc1 + CCl → C + [N-]=[N+]=NC(=O)C(Cl)c1ccc(C(F)(F)F)cc1: ΔH -0.4 kcal/mol
  broken: H-C in [N-]=[N+]=NC(=O)Cc1ccc(C(F)(F)F)cc1 83.8, C-Cl in CCl 83.6
  formed: H-C in C 104.7, C-Cl in [N-]=[N+]=NC(=O)C(Cl)c1ccc(C(F)(F)F)cc1 63.1

[N-]=[N+]=NC(=O)Cc1ccc(N)cc1 + F → [N-]=[N+]=NC(=O)CF + Nc1ccccc1: ΔH 18.5 kcal/mol
  broken: C-C in [N-]=[N+]=NC(=O)Cc1ccc(N)cc1 98.6, F-H in F 136.3
  formed: C-F in [N-]=[N+]=NC(=O)CF 102.8, C-H in Nc1ccccc1 113.6

C#CCC(=O)NCC(=O)OC + Cl → C#CCl + COC(=O)CNC(C)=O: ΔH 16.7 kcal/mol
  broken: C-C in C#CCC(=O)NCC(=O)OC 123.0, Cl-H in Cl 103.0
  formed: C-Cl in C#CCl 109.6, C-H in COC(=O)CNC(C)=O 99.7